Computed forces (±0.2 kcal/mol/Å), one bond to hydrogen stretched or pressed. Atoms in the order of the SMILES, hydrogens last

molecule	bond	relaxed length (Å)	length (Å)	force on H, away from its neighbour (kcal/mol/Å)	energy above the relaxed shape (kcal/mol)
N#C[C@H]1CC[C@H](CCl)C1	C6–H15	1.093	0.962	143.4	8.2